**Calculated reaction enthalpies from bond strengths (isolated molecules, 298.15 K, bond dissociation enthalpies in kcal/mol, machine-learned potential, ±0.6 kcal/mol)**

CN(C)c1cccc(C(=O)OCBr)c1 + hydrogen chloride, Cl -> CN(C)c1cccc(Cl)c1 + O=COCBr; broken C-C in CN(C)c1cccc(C(=O)OCBr)c1 109.3, Cl-H in hydrogen chloride, Cl 103.0; formed C-Cl in CN(C)c1cccc(Cl)c1 97.1, C-H in O=COCBr 97.9; ΔH 212.3 - 195.0 = 17.3 kcal/mol

C=Cc1ncccc1C(C)C + chlorine, ClCl -> C=Cc1ncccc1Cl + CC(C)Cl; broken C-C in C=Cc1ncccc1C(C)C 98.9, Cl-Cl in chlorine, ClCl 57.8; formed C-Cl in C=Cc1ncccc1Cl 95.5, C-Cl in CC(C)Cl 85.3; ΔH 156.7 - 180.8 = -24.1 kcal/mol

COc1nc2ccc(F)cc2[nH]1 + hydrogen fluoride, F -> Fc1ccc2nc(F)[nH]c2c1 + methanol, CO; broken C-O in COc1nc2ccc(F)cc2[nH]1 111.7, F-H in hydrogen fluoride, F 136.3; formed C-F in Fc1ccc2nc(F)[nH]c2c1 129.8, O-H in methanol, CO 104.7; ΔH 248.0 - 234.5 = 13.5 kcal/mol

NCNC(=O)CS + methane, C -> CCNC(=O)CS + ammonia, N; broken C-N in NCNC(=O)CS 82.8, C-H in methane, C 104.7; formed C-C in CCNC(=O)CS 83.6, N-H in ammonia, N 107.2; ΔH 187.5 - 190.8 = -3.3 kcal/mol